Computed heats of reaction (isolated molecules, 298.15 K, machine-learned potential, ±2 kJ/mol)

| reaction | type | ΔH (kJ/mol) | ΔG (kJ/mol) |
| --- | --- | --- | --- |
| COC(O)C(S)Cl + Cl -> COC(O)CS + ClCl | reverse of the chlorination of a saturated carbon | 111 | 109 |
| OC(CS)OCCl + Cl -> COC(O)CS + ClCl | reverse of the chlorination of a saturated carbon | 134 | 131 |
| CCS + COCO -> COC(O)CS + C | reverse of the exchange of groups with methane | -42 | -31 |
| COC(=O)CS + [H][H] -> COC(O)CS | reverse of the loss of hydrogen from the alcohol | -24 | 14 |
| O=[N+]([O-])c1cnccc1CCl + O -> ClCc1ccncc1 + O[N+](=O)[O-] | reverse of the nitration of the aromatic ring with nitric acid | 106 | 98 |
| O=[N+]([O-])c1cc(CCl)ccn1 + O -> ClCc1ccncc1 + O[N+](=O)[O-] | reverse of the nitration of the aromatic ring with nitric acid | 117 | 111 |
| CCl + Cc1ccncc1 -> ClCc1ccncc1 + C | reverse of the exchange of groups with methane | -8 | -1 |
| ClCc1ccncc1Cl + Cl -> ClCc1ccncc1 + ClCl | reverse of the chlorination of the aromatic ring | 119 | 116 |
| Cc1occ([N+](=O)[O-])c1O + O -> Cc1occc1O + O[N+](=O)[O-] | reverse of the nitration of the aromatic ring with nitric acid | 131 | 121 |
| Oc1ccoc1CCl + Cl -> Cc1occc1O + ClCl | reverse of the chlorination of a saturated carbon | 111 | 107 |
| Cc1occ(Cl)c1O + Cl -> Cc1occc1O + ClCl | reverse of the chlorination of the aromatic ring | 115 | 110 |
| Cc1oc([N+](=O)[O-])cc1O + O -> Cc1occc1O + O[N+](=O)[O-] | reverse of the nitration of the aromatic ring with nitric acid | 112 | 105 |
| CC(O)C(=C=O)CCCl -> C=CC(=C=O)CCCl + O | reverse of the addition of water to the C=C bond | 37 | -8 |
| O=C=C(CCO)CCCl -> C=CC(=C=O)CCCl + O | reverse of the addition of water to the C=C bond | 24 | -25 |
| C=CC + O=C=CCCCl -> C=CC(=C=O)CCCl + C | reverse of the exchange of groups with methane | -28 | -19 |
| C=CC(=C=O)CCO + Cl -> C=CC(=C=O)CCCl + O | reverse of the exchange of chlorine for hydroxyl | -22 | -25 |
| CC(=O)CS(=O)C(C)=O + O -> CC(=O)CSC(C)=O + OO | reverse of the oxidation of the sulfur atom with hydrogen peroxide | 166 | 161 |
| CC(=O)CSC(=O)CCl + Cl -> CC(=O)CSC(C)=O + ClCl | reverse of the chlorination of a saturated carbon | 96 | 92 |
| CN=C(C)CSC(C)=O + O -> CC(=O)CSC(C)=O + CN | reverse of the imine formation with methylamine | -1 | -4 |
| O=C1CC(Cl)C(Cl)N1F + Cl -> O=C1CC(Cl)CN1F + ClCl | reverse of the chlorination of a saturated carbon | 124 | 121 |
| O=C1CC=CN1F + Cl -> O=C1CC(Cl)CN1F | reverse of the loss of hydrogen chloride | -58 | -13 |
| O=C1CC(O)CN1F + Cl -> O=C1CC(Cl)CN1F + O | reverse of the exchange of chlorine for hydroxyl | -14 | -17 |
| O=C1C=CCN1F + Cl -> O=C1CC(Cl)CN1F | reverse of the loss of hydrogen chloride | -50 | -5 |
| O=CC(=O)O + O=[NH+][O-] -> O=CC(=O)[N+](=O)[O-] + O | reverse of the hydrolysis of the C(=O)-N bond | 68 | 68 |
| N#CC(O)C(=O)[N+](=O)[O-] -> O=CC(=O)[N+](=O)[O-] + C#N | reverse of the addition of hydrogen cyanide to the carbonyl group | 71 | 22 |
| O=C(C=NO)[N+](=O)[O-] + O -> O=CC(=O)[N+](=O)[O-] + NO | reverse of the oxime formation | 83 | 77 |
| O=C(C(O)O)[N+](=O)[O-] -> O=CC(=O)[N+](=O)[O-] + O | reverse of the hydration of the carbonyl group | 62 | 11 |
| CC(O)COCN(C)C -> C=CCOCN(C)C + O | reverse of the addition of water to the C=C bond | 63 | 15 |
| CCCOCN(C)C -> C=CCOCN(C)C + [H][H] | reverse of the hydrogenation of the C=C bond | 131 | 95 |
| CC(Cl)COCN(C)C -> C=CCOCN(C)C + Cl | reverse of the addition of hydrogen chloride to the C=C bond | 78 | 33 |
| CN(C)COCC(Br)CBr -> C=CCOCN(C)C + BrBr | reverse of the addition of bromine to the C=C bond | 128 | 78 |
| CC=CCCO -> CC#CCCO + [H][H] | reverse of the hydrogenation of the C#C bond to C=C | 161 | 120 |
| C=CC#CC + O -> CC#CCCO | reverse of the loss of water | -33 | 13 |
| C#CCCO + CC -> CC#CCCO + C | reverse of the exchange of groups with methane | -29 | -30 |
| OCCC#CCCl + Cl -> CC#CCCO + ClCl | reverse of the chlorination of a saturated carbon | 102 | 98 |
| C#CC1CCC(Cl)C(O)N1 + Cl -> C#CC1CCCC(O)N1 + ClCl | reverse of the chlorination of a saturated carbon | 133 | 130 |
| C=CC1CCCC(O)N1 -> C#CC1CCCC(O)N1 + [H][H] | reverse of the hydrogenation of the C#C bond to C=C | 175 | 139 |
| C#CC1CCC=CN1 + O -> C#CC1CCCC(O)N1 | reverse of the loss of water | -47 | 2 |
| C#CC1CC(Cl)CC(O)N1 + Cl -> C#CC1CCCC(O)N1 + ClCl | reverse of the chlorination of a saturated carbon | 128 | 125 |
| CSC(Cl)C#N + Cl -> CSCC#N + ClCl | reverse of the chlorination of a saturated carbon | 98 | 95 |
| CSCC(N)=O -> CSCC#N + O | reverse of the addition of water to the C≡N bond | 85 | 38 |
| CS(=O)CC#N + O -> CSCC#N + OO | reverse of the oxidation of the sulfur atom with hydrogen peroxide | 214 | 208 |
| C#N + CCSC -> CSCC#N + C | reverse of the exchange of groups with methane | -32 | -30 |
| CCc1coc(C)n1 -> C=Cc1coc(C)n1 + [H][H] | reverse of the hydrogenation of the C=C bond | 117 | 82 |
| C=C + Cc1coc(C)n1 -> C=Cc1coc(C)n1 + C | reverse of the exchange of groups with methane | -30 | -25 |
| Cc1nc(CCCl)co1 -> C=Cc1coc(C)n1 + Cl | reverse of the addition of hydrogen chloride to the C=C bond | 53 | 9 |
| Cc1nc(C(Br)CBr)co1 -> C=Cc1coc(C)n1 + BrBr | reverse of the addition of bromine to the C=C bond | 108 | 62 |